Relaxed molecules: calculated positions (Å); atoms in the order of the SMILES, hydrogens last

# COC/N=C/C=C/[S@](C)=O

atom x y z
C1 0.436 -3.666 -2.123
O2 0.334 -2.395 -1.520
C3 -0.834 -1.729 -1.935
N4 -0.999 -0.436 -1.345
C5 -0.112 -0.013 -0.534
C6 -0.264 1.298 0.085
C7 0.635 1.780 0.947
S8 0.433 3.407 1.618
C9 0.325 2.878 3.336
O10 -0.910 3.887 1.229
H11 0.490 -3.582 -3.213
H12 1.347 -4.126 -1.755
H13 -0.419 -4.296 -1.861
H14 -0.826 -1.598 -3.022
H15 -1.718 -2.324 -1.675
H16 0.768 -0.600 -0.276
H17 -1.139 1.887 -0.163
H18 1.543 1.256 1.221
H19 1.248 2.375 3.619
H20 0.192 3.778 3.932
H21 -0.533 2.219 3.437

Double bonds: N4=C5, C6=C7, S8=O10

Angles: C1–O2–C3 111°, O2–C3–N4 114°, C3–N4–C5 119°, N4–C5–C6 120°, C5–C6–C7 122°, C6–C7–S8 120°, C7–S8–C9 96°, C7–S8–O10 108°, C9–S8–O10 107°

N4=C5 E: C3 and C6 on opposite sides
C6=C7 E: C5 and S8 on opposite sides

# O=[N+]([O-])CCOO

atom x y z
O1 -1.793 1.576 -0.273
N2 -1.320 0.469 -0.457
O3 -1.372 -0.157 -1.510
C4 -0.570 -0.160 0.665
C5 0.870 0.325 0.617
O6 1.434 0.228 -0.670
O7 1.409 -1.173 -1.037
H8 -1.051 0.149 1.587
H9 -0.633 -1.231 0.519
H10 1.453 -0.242 1.344
H11 0.927 1.388 0.846
H12 0.644 -1.172 -1.632

Double bond: O1=N2

Angles: O1–N2–O3 125°, O1–N2–C4 118°, O3–N2–C4 117°, N2–C4–C5 109°, C4–C5–O6 113°, C5–O6–O7 107°

# CC(=O)C/N=C\C=C\C=O

atom x y z
C1 1.686 2.218 -1.363
C2 0.565 1.800 -0.458
O3 -0.604 1.914 -0.755
C4 0.966 1.177 0.874
N5 1.557 -0.137 0.621
C6 0.768 -1.130 0.454
C7 -0.695 -1.138 0.452
C8 -1.386 -2.277 0.284
C9 -2.855 -2.267 0.257
O10 -3.527 -3.263 0.112
H11 1.304 2.470 -2.347
H12 2.424 1.418 -1.426
H13 2.186 3.086 -0.931
H14 1.731 1.790 1.349
H15 0.088 1.144 1.517
H16 1.241 -2.094 0.276
H17 -1.231 -0.202 0.547
H18 -0.896 -3.236 0.159
H19 -3.322 -1.275 0.378

Double bonds: C2=O3, N5=C6, C7=C8, C9=O10

Angles: C1–C2–O3 123°, C1–C2–C4 116°, O3–C2–C4 120°, C2–C4–N5 109°, C4–N5–C6 118°, N5–C6–C7 128°, C6–C7–C8 121°, C7–C8–C9 121°, C8–C9–O10 123°

N5=C6 Z: C4 and C7 on the same side
C7=C8 E: C6 and C9 on opposite sides

# C[S@](=O)/C=C\[C@H]1C[C@H]1CF

atom x y z
C1 2.225 -1.322 -1.442
S2 1.040 -0.491 -2.514
O3 1.260 0.964 -2.338
C4 -0.396 -1.021 -1.606
C5 -1.043 -0.342 -0.655
C6 -0.687 0.979 -0.105
C7 -1.639 1.650 0.846
C8 -0.345 1.100 1.369
C9 -0.358 -0.102 2.248
F10 0.805 -0.847 2.055
H11 2.115 -0.924 -0.435
H12 3.213 -1.109 -1.845
H13 2.033 -2.393 -1.459
H14 -0.752 -1.990 -1.935
H15 -1.923 -0.823 -0.238
H16 -0.095 1.603 -0.754
H17 -2.542 1.109 1.096
H18 -1.753 2.722 0.788
H19 0.433 1.816 1.597
H20 -0.387 0.175 3.302
H21 -1.202 -0.755 2.029

Double bonds: S2=O3, C4=C5

Angles: C1–S2–O3 107°, C1–S2–C4 95°, O3–S2–C4 111°, S2–C4–C5 127°, C4–C5–C6 127°, C5–C6–C7 119°, C5–C6–C8 119°, C7–C6–C8 60°, C6–C7–C8 61°, C6–C8–C7 60°, C6–C8–C9 120°, C7–C8–C9 120°, C8–C9–F10 110°

C4=C5 Z: S2 and C6 on the same side

# C[S@](=O)/C=C/C=C\CCl

atom x y z
C1 1.979 -1.636 -2.302
S2 1.613 0.116 -2.110
O3 2.475 0.619 -1.017
C4 -0.011 -0.105 -1.436
C5 -0.264 0.327 -0.196
C6 -1.575 0.233 0.420
C7 -1.891 0.641 1.659
C8 -0.960 1.281 2.625
Cl9 -0.777 0.244 4.081
H10 1.267 -2.077 -2.997
H11 2.986 -1.703 -2.703
H12 1.921 -2.107 -1.323
H13 -0.757 -0.529 -2.096
H14 0.570 0.752 0.351
H15 -2.357 -0.213 -0.182
H16 -2.904 0.497 2.011
H17 -1.350 2.228 2.986
H18 0.035 1.433 2.225

Double bonds: S2=O3, C4=C5, C6=C7

Angles: C1–S2–O3 107°, C1–S2–C4 96°, O3–S2–C4 107°, S2–C4–C5 119°, C4–C5–C6 123°, C5–C6–C7 126°, C6–C7–C8 126°, C7–C8–Cl9 110°

C4=C5 E: S2 and C6 on opposite sides
C6=C7 Z: C5 and C8 on the same side

# N=C(Cc1ccccc1)OCN

atom x y z
N1 -1.247 1.105 -0.138
C2 -0.082 1.016 -0.632
C3 0.962 -0.053 -0.397
C4 0.508 -1.141 0.530
C5 0.636 -0.994 1.911
C6 0.177 -1.980 2.777
C7 -0.419 -3.129 2.269
C8 -0.551 -3.287 0.894
C9 -0.092 -2.297 0.032
O10 0.391 1.940 -1.486
C11 -0.514 3.036 -1.786
N12 0.091 3.944 -2.691
H13 -1.418 0.318 0.480
H14 1.239 -0.461 -1.370
H15 1.852 0.443 -0.005
H16 1.099 -0.099 2.309
H17 0.285 -1.851 3.845
H18 -0.776 -3.896 2.940
H19 -1.012 -4.178 0.493
H20 -0.198 -2.421 -1.038
H21 -0.762 3.531 -0.850
H22 -1.421 2.615 -2.211
H23 0.939 4.338 -2.309
H24 0.315 3.498 -3.567

Double bond: N1=C2
Aromatic bonds: C4:C5, C4:C9, C5:C6, C6:C7, C7:C8, C8:C9

Angles: N1–C2–C3 129°, N1–C2–O10 121°, C3–C2–O10 110°, C2–C3–C4 114°, C3–C4–C5 121°, C3–C4–C9 121°, C5–C4–C9 119°, C4–C5–C6 121°, C5–C6–C7 120°, C6–C7–C8 120°, C7–C8–C9 120°, C4–C9–C8 121°, C2–O10–C11 116°, O10–C11–N12 110°

# CO/C(CCCl)=N/CS

atom x y z
C1 -0.150 2.342 1.186
O2 0.701 1.428 0.496
C3 0.163 0.223 0.222
C4 1.153 -0.609 -0.544
C5 1.443 -0.033 -1.917
Cl6 -0.018 -0.079 -2.948
N7 -1.010 -0.059 0.607
C8 -1.579 -1.342 0.266
S9 -1.046 -2.686 1.374
H10 0.439 3.245 1.310
H11 -0.441 1.935 2.151
H12 -1.046 2.539 0.603
H13 0.811 -1.636 -0.627
H14 2.086 -0.615 0.022
H15 2.204 -0.611 -2.431
H16 1.748 1.005 -1.852
H17 -2.658 -1.261 0.324
H18 -1.319 -1.681 -0.738
H19 -1.480 -2.105 2.497

Double bond: C3=N7

Angles: C1–O2–C3 116°, O2–C3–C4 110°, O2–C3–N7 120°, C4–C3–N7 130°, C3–C4–C5 112°, C4–C5–Cl6 111°, C3–N7–C8 119°, N7–C8–S9 113°

C3=N7 E: O2 and C8 on opposite sides

# C#CC/C=C/O[Si](C)(C)C

atom x y z
C1 -1.726 -1.952 3.177
C2 -1.803 -0.754 3.067
C3 -1.893 0.699 2.931
C4 -1.208 1.255 1.714
C5 -0.565 0.516 0.815
O6 0.039 1.069 -0.270
Si7 0.852 0.178 -1.415
C8 2.269 -0.718 -0.608
C9 1.447 1.427 -2.647
C10 -0.317 -1.045 -2.189
H11 -1.665 -3.006 3.284
H12 -2.950 0.980 2.917
H13 -1.474 1.156 3.830
H14 -1.251 2.327 1.576
H15 -0.499 -0.562 0.919
H16 2.940 -0.019 -0.109
H17 1.919 -1.435 0.136
H18 2.848 -1.270 -1.350
H19 2.105 2.156 -2.176
H20 0.609 1.965 -3.089
H21 2.000 0.942 -3.453
H22 -1.174 -0.538 -2.632
H23 -0.693 -1.760 -1.455
H24 0.184 -1.613 -2.976

Double bond: C4=C5
Triple bond: C1#C2

Angles: C1–C2–C3 180°, C2–C3–C4 115°, C3–C4–C5 124°, C4–C5–O6 122°, C5–O6–Si7 123°, O6–Si7–C8 109°, O6–Si7–C9 105°, O6–Si7–C10 109°, C8–Si7–C9 112°, C8–Si7–C10 110°, C9–Si7–C10 112°

C4=C5 E: C3 and O6 on opposite sides